# Computed tautomeric equilibria (gas phase, 298.15 K, ±2 kJ/mol)

| tautomer A | tautomer B | ΔH (A to B) (kJ/mol) | ΔG (A to B) (kJ/mol) | B at equilibrium (%) |
| --- | --- | --- | --- | --- |
| OC=C1CCCC(S)C1 | O=CC1CCCC(S)C1 | -31 | -32 | >99 |
| O=[N+]([O-])C1CCCC(=CO)C1 | O=CC1CCCC([N+](=O)[O-])C1 | -30 | -29 | >99 |
| O=CC1CCCC(=[N+]([O-])O)C1 | O=CC1CCCC([N+](=O)[O-])C1 | -50 | -47 | >99 |
| [O-][N+](O)=C1CCCC(=CO)C1 | O=CC1CCCC([N+](=O)[O-])C1 | -81 | -80 | >99 |
| OC=C1CCCC(c2ccccc2)C1 | O=CC1CCCC(c2ccccc2)C1 | -32 | -32 | >99 |
| [O-][N+](O)=C1CCCC(C(F)(F)F)C1 | O=[N+]([O-])C1CCCC(C(F)(F)F)C1 | -50 | -48 | >99 |